# Chair cut from copper, Cu40, calculated

Root-mean-square spreads of the atoms along three axes (Å): as cut 3.8 × 2.9 × 2.6, relaxed 2.4 × 2.1 × 1.8

Energy released: 34.6 eV, error not measured

As cut (Å):
Cu (-3.58, -3.61, -3.59); Cu (-3.58, -3.57, -0.01); Cu (-3.61, 1.79, -5.43); Cu (-3.60, 1.82, -1.81); Cu (-3.61, 3.58, -3.61); Cu (-3.57, 3.61, 0.00); Cu (-1.76, -3.56, -5.40); Cu (-1.80, -3.58, -1.78); Cu (-1.81, -3.60, 1.79); Cu (-1.78, -3.58, 5.40); Cu (-1.81, -1.76, -3.61); Cu (-1.84, -1.81, 0.01); Cu (-1.78, -1.79, 3.59); Cu (-1.79, -1.83, 7.20); Cu (-1.78, 0.00, 1.79); Cu (-1.78, 0.01, 5.36); Cu (-1.83, 1.82, -3.60); Cu (-1.80, 1.79, 0.02); Cu (-1.79, 1.77, 3.57); Cu (-1.75, 1.84, 7.17); Cu (-1.77, 3.60, -5.36); Cu (-1.84, 3.56, -1.81); Cu (0.03, -1.78, 1.81); Cu (0.01, 1.81, 1.79); Cu (1.83, -3.60, 1.78); Cu (1.78, 0.00, 1.76); Cu (3.60, -3.60, -3.62); Cu (3.59, -3.60, -0.01); Cu (3.59, -1.80, -5.40); Cu (3.59, -1.79, -1.80); Cu (3.60, -1.84, 1.80); Cu (3.55, 1.75, -5.41); Cu (3.59, 1.78, -1.76); Cu (3.60, 1.74, 1.79); Cu (3.58, 3.55, -3.60); Cu (3.56, 3.57, -0.02); Cu (5.40, -3.62, -5.39); Cu (5.36, -3.61, -1.79); Cu (5.37, 3.56, -5.42); Cu (5.39, 3.60, -1.81)

Relaxed (Å):
Cu -2.79 -1.93 -2.50
Cu -3.01 -2.68 -0.15
Cu -1.88 -1.10 -4.76
Cu -2.49 0.54 -2.95
Cu -1.27 2.76 -2.84
Cu -2.49 1.79 -0.93
Cu -0.91 -3.13 -3.71
Cu -0.87 -2.90 -1.23
Cu -1.11 -3.63 1.16
Cu -0.83 -2.40 3.40
Cu -0.61 -0.95 -2.76
Cu -1.84 -0.58 -0.58
Cu -2.52 -1.40 1.84
Cu 1.36 -0.94 3.16
Cu -1.99 0.95 1.27
Cu -0.87 0.07 3.22
Cu -0.46 0.88 -4.30
Cu 0.03 1.30 -1.47
Cu -0.70 2.49 2.63
Cu 1.22 1.42 3.54
Cu 1.09 2.49 -3.54
Cu 0.65 3.73 -1.51
Cu -0.24 -1.47 1.29
Cu -0.70 2.88 0.28
Cu 1.16 -3.23 2.24
Cu 0.52 0.83 1.21
Cu 1.25 -2.61 -2.63
Cu 1.29 -3.24 -0.19
Cu 0.73 -1.35 -4.70
Cu 0.69 -0.94 -0.79
Cu 2.35 -1.39 1.02
Cu 1.68 0.15 -2.90
Cu 2.45 0.60 -0.44
Cu 2.91 0.87 1.91
Cu 2.73 2.52 -1.81
Cu 1.81 2.79 0.50
Cu 3.16 -1.45 -3.80
Cu 3.04 -1.63 -1.35
Cu 4.02 0.46 -2.28
Cu 4.21 2.02 0.05

# Dog cut from germanium, Ge43H56, heated, 1.5 ps at each temperature

temperature (K): 300, 700, 1100, 1600, 2200
bonds left from before heating: 100%, 100%, 100%, 100%, 98%
pieces: 1, 1, 1, 1, 1
outcome: holds its shape, holds its shape, holds its shape, holds its shape, holds its shape

# House cut from zinc sulfide, Zn12S12, heated, 1.5 ps at each temperature

temperature (K),bonds left from before heating,pieces,outcome
300,100%,1,bends but holds
700,94%,1,bends but holds
1100,91%,1,bends but holds
1600,86%,1,bends but holds
2200,69%,1,loses its order

# Ladder cut from different solids and heated, 1.5 ps at each temperature

cut from	atoms	300 K	700 K	1100 K	1600 K	2200 K
germanium	Ge27H40	holds its shape	bends but holds	bends but holds	bends but holds	bends but holds
calcium oxide	Ca16O16	bends but holds	bends but holds	bends but holds	bends but holds	loses its order and draws into a ball
lithium fluoride	Li13F13	loses its shape without heat	loses its shape without heat	loses its shape without heat	loses its shape without heat	loses its shape without heat
table salt	Na21Cl21	loses its shape without heat	loses its shape without heat	loses its shape without heat	loses its shape without heat	loses its shape without heat
silver	Ag34	loses its shape without heat	loses its shape without heat	loses its shape without heat	loses its shape without heat	loses its shape without heat
zinc sulfide	Zn14S14	loses its shape without heat	loses its shape without heat	loses its shape without heat	loses its shape without heat	loses its shape without heat
silver chloride	Ag19Cl19	loses its shape without heat	loses its shape without heat	loses its shape without heat	loses its shape without heat	loses its shape without heat
copper	Cu24	loses its shape without heat	loses its shape without heat	loses its shape without heat	loses its shape without heat	loses its shape without heat
gold	Au36	loses its shape without heat	loses its shape without heat	loses its shape without heat	loses its shape without heat	loses its shape without heat
potassium bromide	K15Br15	loses its shape without heat	loses its shape without heat	loses its shape without heat	loses its shape without heat	loses its shape without heat
silicon	H58Si39	holds its shape	holds its shape	bends but holds	bends but holds	folds up
magnesium oxide	Mg14O14	bends but holds	folds up	bends but holds	rearranges	rearranges
silicon carbide	C15H46Si15	holds its shape	holds its shape	bends but holds	bends but holds	holds its shape